Computed isomers (gas phase, 298.15 K, ±0.8 kcal/mol):

**C8H15F2NO3S**

isomer,ΔH relative to the lowest isomer listed (kcal/mol)
NS(=O)(=O)[C@H]1CC[C@H](CO)C[C@@H]1C(F)F,0.0
O=S(=O)(NCCO)[C@H]1CC[C@@H](C(F)F)C1,8.7
C[C@]1(C(F)F)CCC[C@@H](S(N)(=O)=O)OC1,11.3

**C13H14F5NO**

isomer,ΔH relative to the lowest isomer listed (kcal/mol)
O=C(c1ccc[nH]1)[C@]1(C(F)F)CCC[C@@H](C(F)(F)F)C1,0.0
C[C@@H]1C[C@H](Nc2ccc(OC(F)(F)F)cc2C(F)F)C1,28.4